Computed geometry (isolated molecules, Å, at the energy minimum)

**N#C[C@@H]1COC(=O)[C@H]1CCl, C6H6ClNO2**

16
C6H6ClNO2
N -0.49 -3.13 0.65
O 1.16 2.28 -0.88
O -0.28 0.87 -1.85
H -1.83 -0.46 -1.93
C 0.60 0.18 0.22
C 0.76 0.76 1.61
Cl -0.66 1.74 2.07
H 0.86 -0.03 2.35
H 1.62 1.41 1.63
C -0.58 -2.02 0.33
C -0.67 -0.62 -0.07
H -0.22 -1.18 -2.13
H 1.48 -0.44 0.01
H -1.51 -0.15 0.43
C 0.56 1.25 -0.86
C -0.81 -0.44 -1.59

Rotational constants (GHz): 1.381, 1.029, 0.695

**C=CCCCCC(N)=O, C7H13NO**

22
C7H13NO
O 0.17 -2.15 2.00
H 2.38 -0.21 0.65
H -1.81 2.61 -2.87
H -3.00 3.38 -1.68
H -1.84 -0.55 -1.36
C -0.17 0.25 -0.28
C -1.25 0.38 -1.35
C 1.19 -1.49 1.90
C 1.79 -1.12 0.56
H -0.80 0.48 -2.33
H 1.57 -1.34 3.89
C -2.16 1.54 -1.09
H 0.12 -1.87 -0.54
H -2.70 1.53 -0.15
H 2.73 -0.54 2.89
H 2.48 -1.92 0.29
N 1.87 -1.04 2.98
H 1.22 -0.87 -1.49
H 0.43 1.16 -0.27
C -2.33 2.57 -1.92
C 0.73 -0.96 -0.52
H -0.64 0.16 0.70

Rotational constants (GHz): 3.763, 0.594, 0.577

**Nc1ccc(/C=C/C=N\CF)cc1, C10H11FN2**

24
C10H11FN2
C 3.93 -2.72 -0.31
C -0.38 0.97 -0.73
C -2.77 1.51 0.57
C -2.39 2.29 -0.52
C 1.25 -1.34 0.35
C -1.95 0.47 0.99
N -3.22 3.30 -1.00
C 1.93 -2.46 0.99
H 1.40 -2.87 1.85
H 0.55 0.78 -1.26
H -2.76 4.02 -1.52
H -3.70 1.71 1.07
H -0.88 2.61 -2.02
C 0.08 -0.92 0.85
C -0.74 0.18 0.36
H 1.71 -0.87 -0.50
H -3.86 3.68 -0.32
N 3.04 -3.04 0.73
H 4.88 -2.40 0.13
H -0.32 -1.45 1.72
C -1.18 2.01 -1.17
F 3.55 -1.70 -1.19
H 4.09 -3.61 -0.92
H -2.26 -0.13 1.84

Rotational constants (GHz): 2.437, 0.288, 0.258

**O=C(CB(O)O)/N=C/CCl, C4H7BClNO3**

17
C4H7BClNO3
C -0.80 0.76 -0.88
H -0.26 -1.25 2.12
H -1.27 1.68 -4.07
Cl 2.01 -1.87 3.80
C 1.53 -0.33 3.05
H -0.36 1.70 -0.55
H 1.05 0.26 3.82
H -1.82 0.73 -0.48
B -0.93 0.67 -2.46
N 0.81 -0.09 0.77
H 2.42 0.18 2.69
C 0.60 -0.60 1.91
O -0.86 -0.50 -3.13
O -1.16 1.84 -3.13
C -0.08 -0.41 -0.27
O -0.19 -1.55 -0.67
H -0.69 -1.23 -2.52

Rotational constants (GHz): 4.188, 0.350, 0.329

**O=C(CB(O)O)/N=C\CCl, C4H7BClNO3**

17
C4H7BClNO3
H -1.18 4.23 0.16
O -1.47 3.32 0.16
C 0.59 -2.58 -0.77
H 1.48 2.19 0.15
O 0.85 2.93 0.15
C -0.76 0.90 0.11
H 0.69 -1.67 -1.36
H -0.99 0.66 -0.93
O 1.55 0.28 0.31
B -0.42 2.46 0.15
C 0.38 0.01 0.50
C 0.12 -2.30 0.63
H -0.16 -3.17 1.22
Cl -0.58 -3.65 -1.58
N 0.02 -1.16 1.17
H -1.65 0.66 0.68
H 1.54 -3.10 -0.75

Rotational constants (GHz): 2.476, 0.439, 0.412